**Geometry, calculated (isolated molecules, Å, at the energy minimum)**

52
C15H28FN5O2S
N 1.23 1.26 -2.04
H 2.89 2.94 4.34
H 0.47 2.96 -3.04
C -2.73 -3.56 0.86
H -2.09 -4.19 1.49
H 2.06 0.50 -4.58
C -1.35 -4.71 -0.93
H -0.88 3.53 -0.74
H 1.40 -1.00 -2.69
H -0.95 -4.64 -1.94
H 0.55 3.61 3.65
N -0.13 0.37 0.26
H -3.48 -1.52 0.93
H 3.26 0.88 -1.95
C 0.09 1.79 0.08
C -2.12 -3.47 -0.55
H -0.01 1.99 4.02
C 2.53 1.16 -2.72
C 1.19 2.10 2.29
C 1.36 1.96 -0.77
C -1.18 -0.13 0.96
C -1.34 -1.63 0.88
S -1.43 1.73 -2.24
C 0.86 2.56 3.69
H -0.65 2.70 1.77
H 0.22 1.40 -3.86
H -0.55 -2.08 1.49
O 2.20 1.48 2.01
H -1.62 -1.47 -1.27
H 2.84 2.13 -3.14
C 0.24 1.89 -2.89
H 2.19 1.55 -0.22
H 2.32 1.32 4.68
H -2.79 -2.05 2.46
H -2.92 -3.37 -1.29
O -1.91 0.59 1.63
N 2.10 -1.10 -3.42
H 0.32 -0.22 -0.42
N 0.24 2.47 1.36
F -0.26 -4.88 -0.07
H 2.88 -1.62 -3.04
C -2.69 -2.12 1.38
H -3.73 -3.99 0.86
C 2.02 2.37 4.65
N 2.58 0.19 -3.78
C -1.09 2.47 -0.63
H 1.53 3.04 -0.90
C -1.24 -2.20 -0.55
H 1.74 2.68 5.65
H -1.96 -5.61 -0.85
H -2.00 2.34 -0.03
H -0.21 -2.43 -0.83
SMILES: CCC(=O)N[C@@]1(NC(=O)[C@H]2CC[C@H](CF)C2)CSCN(CNN)C1

40
C13H17N5O4S
H -0.28 -0.01 -1.56
C -2.43 0.24 -1.63
H -1.35 -3.40 -0.34
C -1.14 -1.28 -0.04
H -2.35 1.19 -2.15
H -1.69 1.56 0.49
N 2.03 -0.37 4.78
H 2.76 -0.60 1.05
N -1.02 -1.82 -4.05
O -0.21 -1.51 -5.14
H 2.42 2.50 1.92
H -0.32 3.53 1.02
C 0.33 1.63 0.32
C -1.12 0.04 -0.86
O 0.14 -0.75 1.88
C 3.54 -0.39 3.06
O 1.34 1.12 -0.14
H -0.05 2.34 2.27
H 2.17 3.70 0.66
N 1.03 -0.55 3.93
C 1.28 -0.65 2.63
H 0.31 -2.32 -5.25
H 1.73 4.07 2.33
S -2.93 -2.46 -1.80
H -1.72 0.08 -4.36
H -3.25 0.32 -0.92
O 1.07 -2.17 0.37
C 0.36 2.74 1.34
C -2.75 -0.87 -2.63
H -1.94 -1.21 0.69
N -0.91 1.21 -0.03
H -3.74 -0.67 -3.04
C 1.76 3.29 1.58
C 0.16 -1.46 0.71
C 2.56 -0.56 2.10
H -0.54 -2.57 -1.66
H 4.58 -0.31 2.79
C -1.78 -0.84 -3.77
N 3.28 -0.30 4.37
C -1.34 -2.49 -0.94
SMILES: CCC(=O)N[C@@H]1C[C@@H](/C=N/O)SC[C@H]1C(=O)Oc1ccnnn1

40
C13H17N5O4S
C 2.04 -2.33 0.57
C -1.87 -1.16 -1.93
H -2.05 -2.15 -2.34
N -0.44 0.55 0.23
N -2.91 3.85 -2.53
C -0.38 -0.93 -1.72
H -2.70 2.62 -4.07
C -0.60 1.60 -2.00
C 0.16 -1.98 -0.78
C -2.60 2.70 -3.00
H -0.62 -0.16 2.75
H -0.90 1.58 2.68
H 3.70 -3.26 -0.43
S -2.60 0.02 -3.08
O 1.51 -1.78 -0.56
N 1.42 -2.06 1.72
H -0.35 2.54 -1.51
O -0.45 -2.88 -0.30
O 1.61 1.13 0.99
H -0.13 1.59 -2.98
C 3.21 -3.05 0.50
H -2.62 1.54 -1.23
C 0.93 1.02 3.70
H -2.40 -1.11 -0.98
O -2.74 3.89 -1.14
N 1.94 -2.50 2.85
H -1.38 0.31 0.51
H 4.59 -4.05 1.82
H -3.02 4.78 -0.93
C -2.12 1.53 -2.20
H 0.47 1.02 4.68
C -0.13 0.81 2.62
H 1.04 0.57 -1.13
N 3.05 -3.20 2.88
C 3.68 -3.47 1.73
H 1.67 0.22 3.66
H 1.45 1.96 3.55
H 0.14 -1.03 -2.68
C 0.46 0.85 1.23
C -0.04 0.46 -1.15
SMILES: CCC(=O)N[C@@H]1C[C@@H](/C=N\O)SC[C@@H]1C(=O)Oc1ccnnn1

41
C14H18F3N3O3
H 0.23 2.21 -2.00
C -1.08 3.89 -3.23
H 0.34 1.10 0.33
H 3.89 -3.23 -0.00
N -0.15 -1.30 -0.59
H -1.10 1.67 2.25
C -0.75 0.99 0.25
H 0.72 -3.59 3.67
C 0.37 -2.64 3.28
C -1.06 0.47 -2.13
O -2.72 0.62 1.60
H 1.38 -3.20 0.04
F 0.13 3.80 -3.80
C -0.83 1.96 -1.90
C 1.19 -1.23 -0.79
C 0.69 -0.38 2.69
H -2.04 -0.54 -0.50
C 1.94 -2.53 -0.60
O -1.58 2.70 -2.89
C 3.34 -2.29 -0.06
O 1.74 -0.18 -1.11
H -2.90 -0.29 1.88
H 2.00 -3.00 -1.59
H 1.28 0.53 2.58
C -0.65 -0.41 2.30
H -0.54 -2.17 -0.26
H -2.39 2.19 -0.45
C -1.05 -0.16 -0.73
H -2.03 0.34 -2.61
C 1.22 -1.53 3.21
H 3.31 -1.85 0.93
F -1.91 4.46 -4.09
H -0.29 0.04 -2.77
C -1.30 2.21 -0.48
H 2.24 -1.60 3.54
H -0.96 3.16 -0.06
C -1.32 0.78 1.65
F -0.94 4.71 -2.18
N -1.41 -1.49 2.42
N -0.90 -2.63 2.91
H 3.88 -1.60 -0.71
SMILES: CCC(=O)N[C@@H]1C[C@@H](OC(F)(F)F)C[C@H]1[C@@H](O)c1cccnn1